# Vibrations, calculated (isolated molecules, harmonic)

## CON1CCN(C#N)CC1, C6H11N3O

Vibrational wavenumbers, cm⁻¹: 20, 65, 151, 156, 208, 263, 276, 330, 381, 413, 483, 503, 525, 597, 604, 768, 821, 864, 965, 966, 1035, 1064, 1093, 1094, 1147, 1166, 1184, 1196, 1220, 1225, 1241, 1306, 1310, 1356, 1359, 1393, 1400, 1426, 1466, 1488, 1494, 1498, 1505, 1513, 1518, 2278, 3005, 3006, 3019, 3020, 3025, 3096, 3109, 3110, 3124, 3124, 3140
Zero-point energy: 467 kJ/mol
Entropy at 298.15 K (vibrations below 60 cm^-1 counted as 60): 406.9 J/(mol K)
Rotational constants (GHz): 4.270, 0.693, 0.631

## CON1CCN(CN)CC1, C6H15N3O

Vibrational wavenumbers, cm⁻¹: 22, 70, 122, 179, 201, 248, 269, 302, 325, 372, 388, 431, 489, 508, 526, 613, 791, 824, 868, 875, 923, 969, 974, 1036, 1066, 1092, 1097, 1134, 1149, 1166, 1172, 1184, 1215, 1218, 1226, 1280, 1306, 1314, 1330, 1359, 1381, 1391, 1398, 1417, 1440, 1465, 1487, 1490, 1497, 1500, 1510, 1514, 1518, 1669, 2932, 2939, 2957, 3002, 3005, 3020, 3075, 3081, 3088, 3089, 3098, 3102, 3135, 3516, 3608
Zero-point energy: 592 kJ/mol
Entropy at 298.15 K (vibrations below 60 cm^-1 counted as 60): 418.7 J/(mol K)
Rotational constants (GHz): 3.827, 0.656, 0.596